Calculated reaction thermochemistry (gas phase, 298.15 K, ±2 kJ/mol)

reaction	reaction enthalpy (kJ/mol)
[N-]=[N+]=NC=CF + O -> [N-]=[N+]=NC(O)CF	-59
[N-]=[N+]=NC=CF + C#C -> FC=Cn1ccnn1	-271
[N-]=[N+]=NC=CF + C=CC=C -> [N-]=[N+]=NC1CC=CCC1F	-187
[N-]=[N+]=NC=CF + [H][H] -> [N-]=[N+]=NCCF	-122
C#CCCC([SiH3])=S + ClCl -> C#CC(Cl)CC([SiH3])=S + Cl	-109
C#CCCC([SiH3])=S + [H][H] -> C=CCCC([SiH3])=S	-169
C#CCCC([SiH3])=S + C -> C#CCC + CC([SiH3])=S	10
C#CCCC([SiH3])=S + ClCl -> C#CCC(Cl)C([SiH3])=S + Cl	-121
BrC=Cc1ccco1 + BrBr -> BrC(Br)C(Br)c1ccco1	-84
BrC=Cc1ccco1 + [H][H] -> BrCCc1ccco1	-117
BrC=Cc1ccco1 + O[N+](=O)[O-] -> O=[N+]([O-])c1ccc(C=CBr)o1 + O	-105
BrC=Cc1ccco1 + Cl -> ClC(Br)Cc1ccco1	-44
N#CCN=CCS + ClCl -> N#CC(Cl)N=CCS + Cl	-109
N#CCN=CCS + ClCl -> N#CCN=CC(S)Cl + Cl	-107
N#CCN=CCS + C -> CC=NCC#N + CS	11
N#CCN=CCS + O -> NC(=O)CN=CCS	-93
CN(CO)C(=O)CC=O + C#N -> CN(CO)C(=O)CC(O)C#N	-69
CN(CO)C(=O)CC=O + O -> CNCO + O=CCC(=O)O	29
CN(CO)C(=O)CC=O + ClCl -> CN(C(=O)CC=O)C(O)Cl + Cl	-134
CN(CO)C(=O)CC=O + C -> CCC=O + CN(C=O)CO	20
CC(=O)C1CCN1 + CO -> COC(C)(O)C1CCN1	-53
CC(=O)C1CCN1 + C -> CC + O=CC1CCN1	43
CC(=O)C1CCN1 + NO -> CC(=NO)C1CCN1 + O	-45
CC(=O)C1CCN1 + O -> CC(O)(O)C1CCN1	-39
OCN=CCC(F)(F)F + ClCl -> OC(Cl)N=CCC(F)(F)F + Cl	-137
OCN=CCC(F)(F)F -> O=CN=CCC(F)(F)F + [H][H]	60
OCN=CCC(F)(F)F + [H][H] -> OCNCCC(F)(F)F	-97
OCN=CCC(F)(F)F + ClCl -> OCN=CC(Cl)C(F)(F)F + Cl	-97
CC(=O)N(S)C(=O)O + O -> CC(=O)NS + O=C(O)O	-8
CC(=O)N(S)C(=O)O + CO -> COC(=O)N(S)C(C)=O + O	-10
CC(=O)N(S)C(=O)O + O -> CC(=O)O + O=C(O)NS	-15
CC(=O)N(S)C(=O)O + CN -> CNC(=O)N(S)C(C)=O + O	-36